# Tautomers (computed, gas phase, 298.15 K, ±0.03 eV)

tautomer A	tautomer B	ΔH (A to B) (eV)	ΔG (A to B) (eV)
COC(=O)C1C=CC=C2CC(=O)N=C21	COC(=O)c1cccc2cc(O)[nH]c12	-1.275	-1.236
COC(=O)c1cccc2c1NC(=O)C2	COC(=O)c1cccc2cc(O)[nH]c12	0.520	0.518
COC(=O)C1CC=CC2=CC(=O)N=C21	COC(=O)c1cccc2cc(O)[nH]c12	-1.494	-1.471